Bond dissociation enthalpies of CC(=O)CCCC(C)=O (computed, gas phase, 298.15 K, ±0.5 kcal/mol)

bond: radicals formed, bond dissociation enthalpy (kcal/mol)
C-C: [CH3] + CC(=O)CCC[C]=O, 84.6
C-C: C[C]=O + [CH2]CCC(C)=O, 84.7
C-C: [CH2]C(C)=O + [CH2]CC(C)=O, 85.0
C-H: CC(=O)[CH]CCC(C)=O + [H], 91.8
C-H: [CH2]C(=O)CCCC(C)=O + [H], 96.3
C-H: CC(=O)C[CH]CC(C)=O + [H], 98.9